**Reaction energies (computed, gas phase, 298.15 K, ±0.7 kcal/mol)**

reaction: ΔH (kcal/mol)
CC(=O)NNC(=O)N[Si](C)(C)C + O = CC(=O)NN + C[Si](C)(C)NC(=O)O: 0.3
CC(=O)NNC(=O)N[Si](C)(C)C + ClCl = CC(=O)NNC(=O)N[Si](C)(C)CCl + Cl: -25.1